A relaxed molecule: calculated positions (Å); atoms in the order of the SMILES, hydrogens last

atom x y z
N1 -0.366 -0.867 -1.718
C2 -1.234 -1.180 -0.574
C3 -0.426 -1.142 0.719
C4 0.148 0.225 0.971
C5 1.579 0.557 0.618
C6 1.722 1.688 -0.392
O7 2.411 2.650 -0.189
O8 1.063 1.528 -1.543
N9 -0.523 1.188 1.477
O10 -1.844 0.805 1.763
H11 0.264 -1.641 -1.897
H12 -0.920 -0.755 -2.558
H13 -1.718 -2.155 -0.672
H14 -2.013 -0.423 -0.526
H15 -1.078 -1.416 1.547
H16 0.384 -1.871 0.667
H17 2.128 0.855 1.507
H18 2.062 -0.328 0.202
H19 0.563 0.677 -1.558
H20 -2.200 1.606 2.155

SMILES: NCC/C(CC(=O)O)=N\O